**Calculated heats of reaction (gas phase, 298.15 K, machine-learned potential, ±3 kJ/mol)**

| reaction | heat of reaction (kJ/mol) | ΔG (kJ/mol) | log10 K |
| --- | --- | --- | --- |
| O=C(CC1CC1)CC(O)C1CCC1 + hydrogen ([H][H]) -> CCCCC(O)CC(=O)CC1CC1 | -139 | -110 | 19.3 |
| COC(=O)c1cocc1OC(C)=O + water (O) -> acetic acid (CC(=O)O) + COC(=O)c1cocc1O | -22 | -28 | 4.8 |